**Geometry (calculated, gas phase, Å, at the energy minimum)**

28
C10H11N3O3S
H 2.284 -0.165 -1.882
H 2.286 2.625 0.568
C 0.298 -0.884 -1.249
C 0.458 -0.546 0.092
C -0.878 -1.568 -1.665
H 0.064 1.961 2.825
H -3.392 -2.169 1.717
O 2.238 -0.339 -4.217
C -1.885 -1.916 -0.797
H 0.882 0.030 2.825
C -0.780 -0.718 2.390
C 0.179 2.563 0.974
O 0.368 2.745 2.360
C 1.329 -0.547 -2.229
N -2.496 -1.728 1.645
H 1.958 -0.498 -5.121
C -1.715 -1.569 0.552
S 1.874 0.322 0.722
H -0.037 3.544 0.549
H -0.963 -1.816 -2.713
N -1.930 -1.212 2.776
C 1.421 2.028 0.280
N 1.110 -0.708 -3.478
H 1.306 2.077 -0.803
H -0.679 1.919 0.766
C -0.561 -0.902 0.991
O 0.029 -0.097 3.272
H -2.767 -2.433 -1.147
SMILES: OCCSc1c(/C=N/O)ccc2[nH]nc(O)c12

19
C7H9NOS
N -0.599 0.107 0.458
C 1.235 -0.828 1.688
H -0.112 -0.699 -3.278
C 0.486 -0.809 2.848
C -1.305 0.138 1.597
C 0.850 0.782 -2.064
H 1.671 1.046 -2.732
H -0.447 0.973 -3.739
H 2.255 -1.182 1.679
C -0.815 -0.309 2.810
H -1.352 0.207 -1.240
O -1.554 0.308 -2.186
H 0.587 1.665 -1.482
H -2.309 0.531 1.512
C 0.647 -0.359 0.506
H 0.913 -1.165 3.775
S 1.614 -0.437 -0.960
H -1.430 -0.269 3.695
C -0.335 0.299 -2.886
SMILES: OCCSc1ccccn1